# Vibrations, calculated (gas phase, harmonic)

## NC(=O)CCCCBr, C5H10BrNO

Harmonic vibrations (cm^-1): 30, 38, 81, 109, 222, 234, 239, 296, 392, 506, 511, 585, 618, 641, 750, 825, 839, 912, 1000, 1045, 1054, 1090, 1118, 1157, 1214, 1257, 1285, 1306, 1342, 1350, 1420, 1428, 1470, 1478, 1487, 1494, 1629, 1768, 3028, 3035, 3056, 3072, 3079, 3101, 3109, 3168, 3607, 3747
Zero-point energy: 94.7 kcal/mol
Entropy at 298.15 K (vibrations below 60 cm^-1 counted as 60): 418.0 J/(mol K)
Rotational constants (GHz): 4.915, 0.416, 0.402

## NC(=O)CCCCC1CC1, C8H15NO

Harmonic vibrations (cm^-1): 26, 40, 49, 74, 110, 122, 148, 246, 289, 311, 391, 439, 490, 522, 608, 671, 743, 782, 785, 825, 842, 873, 898, 936, 972, 1038, 1040, 1054, 1073, 1082, 1088, 1104, 1138, 1156, 1202, 1223, 1229, 1239, 1287, 1302, 1325, 1339, 1363, 1409, 1424, 1432, 1473, 1473, 1486, 1489, 1506, 1520, 1626, 1766, 3009, 3015, 3034, 3042, 3048, 3068, 3081, 3099, 3140, 3144, 3150, 3226, 3239, 3614, 3758
Zero-point energy: 139.7 kcal/mol
Entropy at 298.15 K (vibrations below 60 cm^-1 counted as 60): 455.4 J/(mol K)
Rotational constants (GHz): 2.759, 0.512, 0.476

## NC(=O)CCCCC=O, C6H11NO2

Harmonic vibrations (cm^-1): 50, 87, 108, 165, 177, 240, 279, 313, 352, 468, 519, 541, 552, 656, 694, 721, 777, 846, 853, 905, 963, 1014, 1073, 1093, 1108, 1130, 1201, 1217, 1282, 1323, 1339, 1363, 1388, 1399, 1414, 1426, 1452, 1470, 1500, 1515, 1653, 1753, 1771, 2949, 3021, 3039, 3049, 3056, 3060, 3076, 3099, 3105, 3560, 3700
Zero-point energy: 107.0 kcal/mol
Entropy at 298.15 K (vibrations below 60 cm^-1 counted as 60): 405.7 J/(mol K)
Rotational constants (GHz): 2.994, 0.933, 0.777

## NC(=O)CCCCOP(=O)(O)O, C5H12NO5P

Harmonic vibrations (cm^-1): 40, 80, 90, 123, 139, 174, 194, 218, 245, 307, 326, 352, 378, 419, 454, 466, 482, 505, 524, 565, 575, 696, 734, 759, 797, 851, 887, 925, 935, 977, 1001, 1023, 1054, 1092, 1101, 1130, 1156, 1213, 1221, 1255, 1292, 1314, 1328, 1350, 1393, 1407, 1433, 1450, 1475, 1479, 1490, 1522, 1654, 1725, 3034, 3042, 3050, 3053, 3081, 3089, 3099, 3108, 3404, 3564, 3700, 3862
Zero-point energy: 121.3 kcal/mol
Entropy at 298.15 K (vibrations below 60 cm^-1 counted as 60): 466.9 J/(mol K)
Rotational constants (GHz): 1.260, 0.699, 0.553